Distorted molecules, calculated positions (Å) and forces (eV/Å, ±0.009). Atoms in the order of the SMILES, hydrogens last

CS[C@H]1C(=O)NC(=O)[C@H]1C(=O)O

Energy above the relaxed shape: 1.640 eV

atom	x (Å)	y (Å)	z (Å)	Fx (eV/Å)	Fy (eV/Å)	Fz (eV/Å)
C1	-2.166	-0.086	1.303	1.367	2.494	-6.792
S2	-0.689	0.585	1.854	1.361	0.736	1.684
C3	0.645	-0.249	0.967	-0.173	-0.151	-0.219
C4	0.280	-1.679	0.578	-0.003	-0.050	-0.038
O5	-0.164	-2.538	1.291	-0.008	0.037	-0.010
N6	0.555	-1.826	-0.769	0.017	0.007	0.020
C7	1.091	-0.714	-1.388	-0.004	0.002	-0.049
O8	1.441	-0.651	-2.535	-0.010	0.001	0.047
C9	1.178	0.390	-0.341	-0.003	-0.026	-0.009
C10	0.387	1.592	-0.798	-0.107	0.039	-0.008
O11	-0.661	1.535	-1.385	0.046	-0.009	0.025
O12	0.994	2.738	-0.461	0.009	-0.009	0.016
H13	-2.990	0.505	1.469	-1.798	0.987	1.285
H14	-2.271	-1.076	1.122	-0.429	-3.092	0.659
H15	-2.132	0.270	-0.063	-0.228	-0.983	3.345
H16	1.447	-0.314	1.700	-0.028	0.027	0.032
H17	0.410	-2.697	-1.255	-0.004	0.000	0.004
H18	2.222	0.680	-0.235	-0.008	-0.009	0.011
H19	0.411	3.455	-0.744	-0.001	0.000	-0.003

CC(=O)CCC(=O)NCOC(C)=O

Energy above the relaxed shape: 0.290 eV

atom	x (Å)	y (Å)	z (Å)	Fx (eV/Å)	Fy (eV/Å)	Fz (eV/Å)
C1	1.445	0.348	2.188	0.957	-4.514	1.710
C2	1.515	0.148	0.732	-0.119	0.819	-1.022
O3	1.420	-0.914	0.156	0.026	-0.036	0.337
C4	1.657	1.447	-0.036	0.092	-0.032	-0.334
C5	1.517	1.284	-1.542	-0.006	0.076	0.002
C6	0.220	0.671	-2.033	-0.002	-0.001	0.022
O7	0.159	0.050	-3.071	-0.011	-0.010	-0.023
N8	-0.892	0.915	-1.258	0.015	0.010	-0.008
C9	-2.056	0.116	-1.416	0.030	-0.014	0.007
O10	-1.916	-1.181	-0.795	-0.007	0.002	0.005
C11	-1.729	-1.155	0.531	-0.003	-0.043	-0.029
C12	-1.458	-2.519	1.076	-0.005	-0.009	0.010
O13	-1.743	-0.134	1.183	0.011	0.037	0.027
H14	0.450	0.518	2.513	-0.967	0.527	0.120
H15	1.714	-0.708	2.676	-0.548	2.129	-0.923
H16	2.139	1.027	2.601	0.562	1.078	0.146
H17	2.645	1.852	0.202	-0.016	-0.003	-0.007
H18	0.955	2.177	0.378	-0.015	-0.013	0.006
H19	2.303	0.642	-1.928	0.021	-0.012	-0.014
H20	1.621	2.256	-2.027	0.002	-0.007	-0.020
H21	-0.757	1.271	-0.329	-0.002	0.001	-0.002
H22	-2.909	0.620	-0.974	-0.021	0.012	0.008
H23	-2.210	-0.101	-2.465	0.002	0.000	-0.007
H24	-2.082	-3.262	0.587	0.000	0.003	0.001
H25	-0.415	-2.752	0.863	0.005	0.000	-0.001
H26	-1.617	-2.521	2.149	-0.002	0.001	-0.009